## Weakest bonds, computed (isolated molecules, 298.15 K, ±0.4 kcal/mol)

molecule: weakest bond; bond dissociation enthalpy (kcal/mol)
CC(F)O[N+](=O)[O-]: N-O; 37.1